Enthalpies of homolysis (computed, gas phase, 298.15 K, ±0.5 kcal/mol):

CP(C)N1CCCC1

bond: radicals formed; enthalpy of homolysis (kcal/mol)
- C-P: [CH3] + C[P]N1CCCC1; 69.1
- N-P: C[P]C + C1CC[N]C1; 70.0
- C-H: CP(C)N1[CH]CCC1 + [H]; 89.9
- C-H: [CH2]P(C)N1CCCC1 + [H]; 97.2
- C-H: CP(C)N1C[CH]CC1 + [H]; 97.5

FC1CCC(C2CC2)CC1

- C-H: FC1CC[C](C2CC2)CC1 + [H]; 96.5
- C-H: F[C]1CCC(C2CC2)CC1 + [H]; 98.3
- C-C: FC1CC[CH]CC1 + [CH]1CC1; 98.5
- C-H: FC1C[CH]C(C2CC2)CC1 + [H]; 99.8
- C-H: FC1[CH]CC(C2CC2)CC1 + [H]; 100.0
- C-H: FC1CCC([C]2CC2)CC1 + [H]; 106.5
- C-H: FC1CCC(C2[CH]C2)CC1 + [H]; 108.9
- C-F: [F] + [CH]1CCC(C2CC2)CC1; 115.6

C#CCC(CO)C(N)=O

- C-C: C#C[CH2] + NC(=O)[CH]CO; 75.0
- C-C: C#CC[CH]C(N)=O + [CH2]O; 84.8
- C-H: C#C[CH]C(CO)C(N)=O + [H]; 88.8
- C-C: C#CC[CH]CO + N[C]=O; 90.4
- C-H: C#CCC([CH]O)C(N)=O + [H]; 94.5
- C-H: C#CC[C](CO)C(N)=O + [H]; 95.6
- C-O: C#CCC([CH2])C(N)=O + [OH]; 98.3
- C-N: C#CCC([C]=O)CO + [NH2]; 101.9
- O-H: C#CCC(C[O])C(N)=O + [H]; 106.7
- N-H: C#CCC(CO)C([NH])=O + [H]; 114.8
- C-C: [C]#C + [CH2]C(CO)C(N)=O; 125.8
- C-H: [C]#CCC(CO)C(N)=O + [H]; 133.2

FCCOc1ncn[nH]1

- C-O: [CH2]CF + [O]c1ncn[nH]1; 65.7
- C-C: [CH2]F + [CH2]Oc1ncn[nH]1; 91.4
- C-H: FC[CH]Oc1ncn[nH]1 + [H]; 98.2
- C-H: F[CH]COc1ncn[nH]1 + [H]; 99.4
- N-H: FCCOC1=NC=N[N]1 + [H]; 100.4
- C-O: [O]CCF + [c]1ncn[nH]1; 112.0
- C-F: [F] + [CH2]COc1ncn[nH]1; 112.6
- C-H: FCCOc1n[c]n[nH]1 + [H]; 118.6

CC(=O)NCCc1cccc(O)c1

- C-C: [CH2]NC(C)=O + [CH2]c1cccc(O)c1; 72.6
- O-H: CC(=O)NCCc1cccc([O])c1 + [H]; 87.7
- C-H: CC(=O)NC[CH]c1cccc(O)c1 + [H]; 88.1
- C-C: [CH3] + O=[C]NCCc1cccc(O)c1; 88.5
- C-H: CC(=O)N[CH]Cc1cccc(O)c1 + [H]; 93.5
- C-N: CC([NH])=O + [CH2]Cc1cccc(O)c1; 97.3
- C-N: C[C]=O + [NH]CCc1cccc(O)c1; 97.5
- C-H: [CH2]C(=O)NCCc1cccc(O)c1 + [H]; 99.0
- C-C: [CH2]CNC(C)=O + Oc1c[c]ccc1; 104.8
- N-H: CC(=O)[N]CCc1cccc(O)c1 + [H]; 108.4
- C-O: CC(=O)NCCc1c[c]ccc1 + [OH]; 111.5
- C-H: CC(=O)NCCc1c[c]cc(O)c1 + [H]; 112.6
- C-H: CC(=O)NCCc1[c]c(O)ccc1 + [H]; 113.5
- C-H: CC(=O)NCCc1[c]ccc(O)c1 + [H]; 113.5
- C-H: CC(=O)NCCc1cc[c]c(O)c1 + [H]; 113.6

CS(=O)(=O)OCC=CCO

- C-O: CS([O])(=O)=O + [CH2]C=CCO; 74.3
- C-S: [CH3] + O=[S](=O)OCC=CCO; 79.0
- C-O: [CH2]C=CCOS(C)(=O)=O + [OH]; 80.1
- C-H: CS(=O)(=O)OCC=C[CH]O + [H]; 81.3
- O-S: C[S](=O)=O + [O]CC=CCO; 83.1
- C-H: CS(=O)(=O)O[CH]C=CCO + [H]; 87.2
- C-C: [CH]=CCOS(C)(=O)=O + [CH2]O; 100.0
- C-C: [CH2]OS(C)(=O)=O + [CH]=CCO; 102.9
- C-H: [CH2]S(=O)(=O)OCC=CCO + [H]; 104.5
- O-H: CS(=O)(=O)OCC=CC[O] + [H]; 107.4
- C-H: CS(=O)(=O)OCC=[C]CO + [H]; 108.4
- C-H: CS(=O)(=O)OC[C]=CCO + [H]; 109.0